## Electron affinities of radicals, computed (gas phase, 298.15 K, from a machine-learned potential, ±1.8 kJ/mol)

{"radical": "ClCC1CC[N]1", "anion": "ClCC1CC[N-]1", "electron_affinity_kj_per_mol": 107}